Relaxed molecules, calculated positions (Å). Atoms in the order of the SMILES, hydrogens last

## NC(=O)N(C(=O)O)c1ccc(N)cc1

Positions:
N1 -1.07 -1.34 2.07
C2 -0.04 -0.60 2.53
O3 0.27 -0.61 3.72
N4 0.62 0.17 1.59
C5 1.73 1.01 1.90
O6 2.26 1.65 1.04
O7 2.10 1.02 3.17
C8 0.22 0.14 0.21
C9 0.82 -0.75 -0.66
C10 0.43 -0.79 -1.99
C11 -0.57 0.07 -2.46
N12 -1.01 -0.01 -3.78
C13 -1.17 0.96 -1.57
C14 -0.77 1.00 -0.24
H15 -1.35 -1.33 1.11
H16 -1.56 -1.89 2.74
H17 1.50 0.41 3.67
H18 1.60 -1.41 -0.31
H19 0.89 -1.49 -2.68
H20 -0.34 -0.39 -4.43
H21 -1.43 0.83 -4.14
H22 -1.94 1.64 -1.92
H23 -1.22 1.71 0.44

## COS(=O)(=O)OCC(=O)O

Positions:
C1 0.75 2.10 0.50
O2 1.12 1.08 -0.47
S3 0.07 0.76 -1.57
O4 0.72 -0.12 -2.47
O5 -0.58 1.94 -1.99
O6 -1.04 -0.04 -0.78
C7 -0.75 -1.38 -0.41
C8 -0.38 -1.47 1.06
O9 -0.29 -0.56 1.82
O10 -0.16 -2.75 1.38
H11 1.62 2.18 1.15
H12 0.56 3.03 -0.02
H13 -0.11 1.76 1.07
H14 0.05 -1.80 -1.02
H15 -1.65 -1.96 -0.57
H16 0.07 -2.77 2.32

## O=NOC1CCCC1

Positions:
O1 -2.72 2.51 0.18
N2 -1.88 2.03 -0.50
O3 -1.51 0.76 -0.02
C4 -0.44 0.23 -0.84
C5 -0.36 -1.25 -0.52
C6 0.39 -1.32 0.82
C7 1.15 0.03 0.95
C8 0.90 0.77 -0.37
H9 -0.68 0.45 -1.88
H10 -1.34 -1.72 -0.50
H11 0.22 -1.73 -1.31
H12 -0.31 -1.43 1.64
H13 1.07 -2.17 0.85
H14 0.75 0.60 1.78
H15 2.21 -0.11 1.13
H16 1.65 0.50 -1.12
H17 0.89 1.85 -0.27

## N#C[C@H](C[SiH3])C(N)=O

Positions:
N1 -1.55 -2.85 -0.14
C2 -0.83 -1.95 -0.04
C3 0.06 -0.80 0.01
C4 -0.25 0.11 1.21
Si5 0.87 1.62 1.42
C6 0.05 0.01 -1.29
N7 -0.53 -0.56 -2.36
O8 0.59 1.10 -1.31
H9 1.09 -1.17 0.11
H10 -0.16 -0.49 2.12
H11 -1.29 0.43 1.16
H12 0.37 2.82 0.74
H13 2.25 1.30 1.03
H14 0.87 1.90 2.87
H15 -1.02 -1.43 -2.31
H16 -0.53 -0.04 -3.22

## C=C[C@H](C[C@@H](C=C)c1cccs1)C(=O)O

Positions:
C1 2.01 -2.32 2.03
C2 1.93 -1.93 0.76
C3 1.23 -0.67 0.31
C4 0.10 -1.01 -0.67
C5 -0.66 0.22 -1.16
C6 -1.79 -0.12 -2.10
C7 -2.14 -1.34 -2.50
C8 -1.17 1.06 -0.02
C9 -0.76 2.32 0.34
C10 -1.42 2.80 1.51
C11 -2.31 1.90 2.01
S12 -2.36 0.47 1.07
C13 2.26 0.22 -0.34
O14 2.57 0.19 -1.51
O15 2.85 1.05 0.54
H16 1.58 -1.73 2.83
H17 2.51 -3.24 2.30
H18 2.37 -2.53 -0.03
H19 0.84 -0.15 1.18
H20 -0.58 -1.69 -0.16
H21 0.53 -1.53 -1.53
H22 0.04 0.86 -1.72
H23 -2.35 0.73 -2.46
H24 -2.98 -1.48 -3.17
H25 -1.62 -2.23 -2.17
H26 -0.02 2.87 -0.21
H27 -1.23 3.77 1.95
H28 -2.94 2.00 2.88
H29 3.52 1.53 0.05

## CO/C(COc1ccccc1)=N\CCO

Positions:
C1 -1.58 -1.98 -1.71
O2 -1.88 -1.05 -0.66
C3 -1.28 0.16 -0.63
C4 -0.28 0.54 -1.70
O5 0.78 -0.38 -1.85
C6 1.76 -0.40 -0.89
C7 2.78 -1.32 -1.10
C8 3.82 -1.42 -0.20
C9 3.86 -0.60 0.93
C10 2.83 0.31 1.14
C11 1.77 0.42 0.24
N12 -1.57 1.00 0.27
C13 -2.58 0.63 1.25
C14 -2.66 1.74 2.28
O15 -2.93 2.99 1.67
H16 -2.36 -2.73 -1.64
H17 -0.61 -2.43 -1.56
H18 -1.62 -1.51 -2.69
H19 0.08 1.54 -1.46
H20 -0.77 0.57 -2.67
H21 2.74 -1.95 -1.98
H22 4.61 -2.14 -0.37
H23 4.67 -0.67 1.63
H24 2.85 0.95 2.01
H25 0.97 1.12 0.43
H26 -2.34 -0.32 1.73
H27 -3.55 0.52 0.75
H28 -1.72 1.78 2.84
H29 -3.47 1.55 2.98
H30 -2.30 3.06 0.95

## C=C(C)[C@H]1COC(=O)[C@H]1[S@@](C)=O

Positions:
C1 2.13 -1.50 -0.43
C2 0.82 -1.54 -0.23
C3 -0.09 -2.41 -1.05
C4 0.12 -0.73 0.83
C5 1.00 0.09 1.78
O6 0.12 1.08 2.34
C7 -0.92 1.30 1.52
O8 -1.76 2.13 1.73
C9 -0.85 0.35 0.33
S10 -0.16 1.20 -1.13
C11 -1.49 2.39 -1.35
O12 1.03 1.96 -0.67
H13 2.59 -2.11 -1.20
H14 2.79 -0.87 0.15
H15 -0.82 -1.82 -1.60
H16 -0.65 -3.10 -0.41
H17 0.48 -3.00 -1.77
H18 -0.48 -1.42 1.44
H19 1.39 -0.50 2.61
H20 1.80 0.61 1.26
H21 -1.84 0.00 0.06
H22 -2.41 1.87 -1.60
H23 -1.61 2.98 -0.45
H24 -1.18 3.02 -2.19

## C=CC/C=N/OC(C)=O

Positions:
C1 -0.02 2.02 -3.21
C2 0.40 1.21 -2.24
C3 -0.44 0.14 -1.62
C4 -0.67 0.40 -0.16
N5 -0.20 -0.41 0.70
O6 -0.53 0.05 1.99
C7 -0.07 -0.76 3.00
C8 0.72 -1.98 2.62
O9 -0.33 -0.43 4.12
H10 0.62 2.79 -3.62
H11 -1.02 1.94 -3.61
H12 1.40 1.32 -1.85
H13 0.04 -0.84 -1.71
H14 -1.41 0.09 -2.13
H15 -1.22 1.29 0.15
H16 1.01 -2.48 3.54
H17 1.59 -1.70 2.04
H18 0.12 -2.64 2.00